Bond strengths of CN(C)c1cncnn1, computed (isolated molecules, 298.15 K, machine-learned potential, ±0.5 kcal/mol):

{"bond": "C-N", "radicals_formed": "methyl radical ([CH3]) + C[N]c1cncnn1", "bond_dissociation_enthalpy_kcal_per_mol": 75.7}
{"bond": "C-H", "radicals_formed": "[CH2]N(C)c1cncnn1 + hydrogen atom ([H])", "bond_dissociation_enthalpy_kcal_per_mol": 91.1}
{"bond": "C-N", "radicals_formed": "C[N]C + [c]1cncnn1", "bond_dissociation_enthalpy_kcal_per_mol": 97.9}
{"bond": "C-H", "radicals_formed": "CN(C)c1[c]ncnn1 + hydrogen atom ([H])", "bond_dissociation_enthalpy_kcal_per_mol": 101.2}
{"bond": "C-H", "radicals_formed": "CN(C)c1cn[c]nn1 + hydrogen atom ([H])", "bond_dissociation_enthalpy_kcal_per_mol": 111.5}